Calculated conformers (gas phase, atoms numbered as in the SMILES, hydrogens last, from a machine-learned potential, ±0.4 kJ/mol)

C=CC/C=C/[C@@H]1C[C@H]1OC(C)=O:

conformer: shape | relative energy (kJ/mol)
1: C1-C2-C3-C4 117°; C2-C3-C4-C5 117°; C4-C5-C6-C7 -145°; C7-C8-O9-C10 -95°; C8-O9-C10-C11 178° | 0.0
2: C1-C2-C3-C4 -10°; C2-C3-C4-C5 118°; C4-C5-C6-C7 -18°; C7-C8-O9-C10 157°; C8-O9-C10-C11 -179° | 0.3
3: C1-C2-C3-C4 -10°; C2-C3-C4-C5 115°; C4-C5-C6-C7 -145°; C7-C8-O9-C10 -93°; C8-O9-C10-C11 177° | 0.4
4: C1-C2-C3-C4 116°; C2-C3-C4-C5 117°; C4-C5-C6-C7 107°; C7-C8-O9-C10 162°; C8-O9-C10-C11 -178° | 0.9
5: C1-C2-C3-C4 118°; C2-C3-C4-C5 -11°; C4-C5-C6-C7 108°; C7-C8-O9-C10 163°; C8-O9-C10-C11 -178° | 1.6

C=CC/C=C\[C@@H]1C[C@@H]1OC(C)=O:

1: C1-C2-C3-C4 117°; C2-C3-C4-C5 119°; C4-C5-C6-C7 171°; C7-C8-O9-C10 -153°; C8-O9-C10-C11 174° | 0.0
2: C1-C2-C3-C4 -124°; C2-C3-C4-C5 87°; C4-C5-C6-C7 175°; C7-C8-O9-C10 -154°; C8-O9-C10-C11 174° | 0.3
3: C1-C2-C3-C4 -124°; C2-C3-C4-C5 115°; C4-C5-C6-C7 172°; C7-C8-O9-C10 -154°; C8-O9-C10-C11 174° | 1.2
4: C1-C2-C3-C4 118°; C2-C3-C4-C5 114°; C4-C5-C6-C7 -52°; C7-C8-O9-C10 -155°; C8-O9-C10-C11 179° | 5.6
5: C1-C2-C3-C4 -11°; C2-C3-C4-C5 107°; C4-C5-C6-C7 -46°; C7-C8-O9-C10 88°; C8-O9-C10-C11 -178° | 6.1

C=CC/C=C\[C@@H]1C[C@H]1OC(C)=O:

1: C1-C2-C3-C4 -7°; C2-C3-C4-C5 87°; C4-C5-C6-C7 -175°; C7-C8-O9-C10 150°; C8-O9-C10-C11 -180° | 0.0
2: C1-C2-C3-C4 -8°; C2-C3-C4-C5 89°; C4-C5-C6-C7 -173°; C7-C8-O9-C10 148°; C8-O9-C10-C11 180° | 0.0
3: C1-C2-C3-C4 9°; C2-C3-C4-C5 -104°; C4-C5-C6-C7 110°; C7-C8-O9-C10 169°; C8-O9-C10-C11 -177° | 0.4
4: C1-C2-C3-C4 117°; C2-C3-C4-C5 115°; C4-C5-C6-C7 -173°; C7-C8-O9-C10 152°; C8-O9-C10-C11 179° | 2.0
5: C1-C2-C3-C4 9°; C2-C3-C4-C5 -110°; C4-C5-C6-C7 123°; C7-C8-O9-C10 -91°; C8-O9-C10-C11 180° | 3.2